Computed conformers (gas phase, atoms numbered as in the SMILES, hydrogens last, ±0.4 kJ/mol)

CO[C@]12CCCN[C@]1(C(C)=O)NCc1snnc12

conformer: shape | relative energy (kJ/mol)
1: C1-O2-C3-C4 -59°; N7-C8-C9-C10 -51°; O2 on C3 axial; C18 on C3 equatorial; C9 on C8 axial; N12 on C8 equatorial | 0.00
2: C1-O2-C3-C4 -61°; N7-C8-C9-C10 -56°; O2 on C3 axial; C18 on C3 equatorial; C9 on C8 axial; N12 on C8 equatorial | 2.59
3: C1-O2-C3-C4 -61°; N7-C8-C9-C10 -44°; O2 on C3 axial; C18 on C3 equatorial; C9 on C8 axial; N12 on C8 equatorial | 8.28
4: C1-O2-C3-C4 -146°; N7-C8-C9-C10 -48°; O2 on C3 axial; C18 on C3 equatorial; C9 on C8 axial; N12 on C8 equatorial | 9.81
5: C1-O2-C3-C4 -77°; N7-C8-C9-C10 -53° | 18.42

CO[C@]12CCCN[C@]13NC[C@H](N)[C@H]3OCS2

1: C1-O2-C3-C4 -52°; C10-C11-N12-H31 178°; O2 on C3 equatorial; S16 on C3 axial; N9 on C8 axial; C13 on C8 equatorial; O2 on C3 axial; C4 on C3 equatorial; N7 on C8 axial; N9 on C8 equatorial; C11 on C13 equatorial | 0.00
2: C1-O2-C3-C4 -52°; C10-C11-N12-H31 66°; O2 on C3 equatorial; S16 on C3 axial; N9 on C8 axial; C13 on C8 equatorial; O2 on C3 axial; C4 on C3 equatorial; N7 on C8 axial; N9 on C8 equatorial; C11 on C13 equatorial | 2.97
3: C1-O2-C3-C4 -54°; C10-C11-N12-H31 -175°; O2 on C3 equatorial; S16 on C3 axial; N9 on C8 axial; C13 on C8 equatorial; O2 on C3 axial; C4 on C3 equatorial; N7 on C8 axial; N9 on C8 equatorial; C11 on C13 equatorial | 3.75
4: C1-O2-C3-C4 -54°; C10-C11-N12-H31 -64°; O2 on C3 equatorial; S16 on C3 axial; N9 on C8 axial; C13 on C8 equatorial; O2 on C3 axial; C4 on C3 equatorial; N7 on C8 axial; N9 on C8 equatorial; C11 on C13 equatorial | 4.04
5: C1-O2-C3-C4 -58°; C10-C11-N12-H31 -178°; hydrogen bond N7-H···O14 2.29 Å | 8.39

CO[C@]12CCCN[C@]13NC[C@@H](N)[C@H]3OCS2

1: C1-O2-C3-C4 -53°; C10-C11-N12-H31 176°; O2 on C3 equatorial; S16 on C3 axial; N9 on C8 axial; C13 on C8 equatorial; O2 on C3 axial; C4 on C3 equatorial; N7 on C8 axial; N9 on C8 equatorial; C11 on C13 equatorial | 0.00
2: C1-O2-C3-C4 -54°; C10-C11-N12-H31 163°; O2 on C3 equatorial; S16 on C3 axial; N9 on C8 axial; C13 on C8 equatorial; O2 on C3 axial; C4 on C3 equatorial; N7 on C8 axial; N9 on C8 equatorial; C11 on C13 equatorial; hydrogen bond N7-H···N12 2.15 Å | 14.93
3: C1-O2-C3-C4 -57°; C10-C11-N12-H31 56°; hydrogen bond N7-H···O14 2.27 Å | 25.41
4: C1-O2-C3-C4 -52°; C10-C11-N12-H31 -68°; O2 on C3 equatorial; S16 on C3 axial; N9 on C8 axial; C13 on C8 equatorial; O2 on C3 axial; C4 on C3 equatorial; N7 on C8 axial; N9 on C8 equatorial; C11 on C13 equatorial | 28.82

CO[C@]12CCCN[C@]13NC[C@@H](N)[C@@H]3OCS2

1: C1-O2-C3-C4 -55°; C10-C11-N12-H31 -177°; hydrogen bond N9-H···O2 2.12 Å | 0.00
2: C1-O2-C3-C4 -55°; C10-C11-N12-H31 -65°; hydrogen bond N9-H···O2 2.12 Å | 2.14

CO[C@]12CCCS[C@]1(Cl)OCN2

1: C1-O2-C3-C4 -66°; O2 on C3 axial; N12 on C3 equatorial; Cl9 on C8 axial; O10 on C8 equatorial | 0.00
2: C1-O2-C3-C4 -168°; O2 on C3 axial; N12 on C3 equatorial; Cl9 on C8 axial; O10 on C8 equatorial | 7.97
3: C1-O2-C3-C4 -68° | 15.25
4: C1-O2-C3-C4 -170° | 18.64
5: C1-O2-C3-C4 -61°; O2 on C3 axial; N12 on C3 equatorial; Cl9 on C8 axial; O10 on C8 equatorial | 25.77

CO[C@]12CCN[C@H](F)[C@H](S)[C@@]1(Br)[C@H]1SCSC[C@@H]1C[C@H]2[Si](C)(C)C

1: C1-O2-C3-C4 24°; C7-C9-S10-H35 -67°; C19-C20-Si21-C22 177° | 0.00
2: C1-O2-C3-C4 -166°; C7-C9-S10-H35 148°; C19-C20-Si21-C22 48° | 5.43
3: C1-O2-C3-C4 25°; C7-C9-S10-H35 149°; C19-C20-Si21-C22 -67° | 6.02
4: C1-O2-C3-C4 25°; C7-C9-S10-H35 -75°; C19-C20-Si21-C22 55° | 10.74
5: C1-O2-C3-C4 -46°; C7-C9-S10-H35 55°; C19-C20-Si21-C22 -38°; O2 on C3 axial; C4 on C3 equatorial; C9 on C11 axial; Br12 on C11 equatorial; S14 on C13 equatorial; C17 on C18 equatorial; Si21 on C20 axial; C11 on C13 equatorial; C19 on C18 equatorial | 12.38